## Conformers, calculated (gas phase, atoms numbered as in the SMILES, hydrogens last, ±0.4 kJ/mol)

### NC(=O)N1CO[C@H]2N[C@H](OCC3CCCC3)C[C@]2(C(F)F)C1

conformer,shape,ΔE (kJ/mol)
1,H23-N1-C2-O3 -141°; N1-C2-N4-C5 -171°; N8-C9-O10-C11 79°; C9-O10-C11-C12 179°; O10-C11-C12-C13 63°,0.00
2,H23-N1-C2-O3 144°; N1-C2-N4-C5 5°; N8-C9-O10-C11 69°; C9-O10-C11-C12 -167°; O10-C11-C12-C13 -54°,5.05
3,H23-N1-C2-O3 -10°; N1-C2-N4-C5 -171°; N8-C9-O10-C11 147°; C9-O10-C11-C12 78°; O10-C11-C12-C13 178°,5.77
4,H23-N1-C2-O3 149°; N1-C2-N4-C5 178°; N8-C9-O10-C11 166°; C9-O10-C11-C12 178°; O10-C11-C12-C13 -58°,8.36
5,H23-N1-C2-O3 -143°; N1-C2-N4-C5 21°; N8-C9-O10-C11 163°; C9-O10-C11-C12 -103°; O10-C11-C12-C13 -175°,19.96

### NC(=O)N1CO[C@H]2N[C@@H](OCC3CCCC3)C[C@@]2(C(F)F)C1

conformer,shape,ΔE (kJ/mol)
1,H23-N1-C2-O3 -151°; N1-C2-N4-C5 167°; N8-C9-O10-C11 -63°; C9-O10-C11-C12 178°; O10-C11-C12-C13 -178°,0.00
2,H23-N1-C2-O3 -15°; N1-C2-N4-C5 167°; N8-C9-O10-C11 -64°; C9-O10-C11-C12 178°; O10-C11-C12-C13 -58°,2.22
3,H23-N1-C2-O3 12°; N1-C2-N4-C5 172°; N8-C9-O10-C11 -65°; C9-O10-C11-C12 -179°; O10-C11-C12-C13 63°,2.89
4,H23-N1-C2-O3 13°; N1-C2-N4-C5 -23°; N8-C9-O10-C11 -64°; C9-O10-C11-C12 177°; O10-C11-C12-C13 -178°,9.29
5,H23-N1-C2-O3 12°; N1-C2-N4-C5 -33°; N8-C9-O10-C11 -58°; C9-O10-C11-C12 -75°; O10-C11-C12-C13 -44°,12.50